## Calculated conformers (gas phase, atoms numbered as in the SMILES, hydrogens last, ±0.4 kJ/mol)

### COC(=O)COc1cccc(CN)c1

| conformer | shape | energy above the lowest (kJ/mol) |
| --- | --- | --- |
| 1 | C1-O2-C3-O4 1°; O2-C3-C5-O6 -173°; C3-C5-O6-C7 74°; C5-O6-C7-C8 -180°; C10-C11-C12-N13 -142° | 0.0 |
| 2 | C1-O2-C3-O4 -2°; O2-C3-C5-O6 -25°; C3-C5-O6-C7 -69°; C5-O6-C7-C8 -2°; C10-C11-C12-N13 -89° | 1.0 |
| 3 | C1-O2-C3-O4 2°; O2-C3-C5-O6 -173°; C3-C5-O6-C7 74°; C5-O6-C7-C8 179°; C10-C11-C12-N13 92° | 1.2 |
| 4 | C1-O2-C3-O4 3°; O2-C3-C5-O6 23°; C3-C5-O6-C7 68°; C5-O6-C7-C8 3°; C10-C11-C12-N13 45° | 1.4 |
| 5 | C1-O2-C3-O4 0°; O2-C3-C5-O6 -178°; C3-C5-O6-C7 178°; C5-O6-C7-C8 -178°; C10-C11-C12-N13 -140° | 3.4 |

### CC(=O)OCc1cccc(Br)c1

| conformer | shape | energy above the lowest (kJ/mol) |
| --- | --- | --- |
| 1 | C1-C2-O4-C5 -177°; C2-O4-C5-C6 85°; O4-C5-C6-C7 -97° | 0.0 |
| 2 | C1-C2-O4-C5 179°; C2-O4-C5-C6 -81°; O4-C5-C6-C7 106° | 1.4 |
| 3 | C1-C2-O4-C5 -180°; C2-O4-C5-C6 180°; O4-C5-C6-C7 -150° | 3.5 |
| 4 | C1-C2-O4-C5 180°; C2-O4-C5-C6 180°; O4-C5-C6-C7 -97° | 3.5 |
| 5 | C1-C2-O4-C5 180°; C2-O4-C5-C6 179°; O4-C5-C6-C7 64° | 3.8 |

### CC(=O)O[C@H]1C[C@H]1/C=C\CC(=O)O

| conformer | shape | energy above the lowest (kJ/mol) |
| --- | --- | --- |
| 1 | C1-C2-O4-C5 173°; C2-O4-C5-C6 -157°; C6-C7-C8-C9 161°; C8-C9-C10-C11 -125°; C9-C10-C11-O12 -1° | 0.0 |
| 2 | C1-C2-O4-C5 177°; C2-O4-C5-C6 -152°; C6-C7-C8-C9 166°; C8-C9-C10-C11 23°; C9-C10-C11-O12 86°; hydrogen bond O13-H···O3 1.80 Å | 9.1 |
| 3 | C1-C2-O4-C5 178°; C2-O4-C5-C6 99°; C6-C7-C8-C9 131°; C8-C9-C10-C11 -118°; C9-C10-C11-O12 142° | 12.9 |
| 4 | C1-C2-O4-C5 179°; C2-O4-C5-C6 -155°; C6-C7-C8-C9 -49°; C8-C9-C10-C11 110°; C9-C10-C11-O12 -106° | 13.3 |

### CC(=O)O[C@H]1C[C@@H]1/C=C\CC(=O)O

| conformer | shape | energy above the lowest (kJ/mol) |
| --- | --- | --- |
| 1 | C1-C2-O4-C5 180°; C2-O4-C5-C6 -169°; C6-C7-C8-C9 -126°; C8-C9-C10-C11 99°; C9-C10-C11-O12 -26° | 0.0 |
| 2 | C1-C2-O4-C5 -180°; C2-O4-C5-C6 -150°; C6-C7-C8-C9 -180°; C8-C9-C10-C11 178°; C9-C10-C11-O12 -2° | 1.1 |
| 3 | C1-C2-O4-C5 180°; C2-O4-C5-C6 -155°; C6-C7-C8-C9 47°; C8-C9-C10-C11 -111°; C9-C10-C11-O12 102° | 4.1 |
| 4 | C1-C2-O4-C5 178°; C2-O4-C5-C6 -152°; C6-C7-C8-C9 -114°; C8-C9-C10-C11 -109°; C9-C10-C11-O12 -70°; hydrogen bond O13-H···O3 1.88 Å | 5.1 |

### c1ccc2cc(NCc3nnno3)ccc2c1

| conformer | shape | energy above the lowest (kJ/mol) |
| --- | --- | --- |
| 1 | C5-C6-N7-C8 -16°; C6-N7-C8-C9 -60°; N7-C8-C9-N10 131° | 0.0 |
| 2 | C5-C6-N7-C8 15°; C6-N7-C8-C9 168°; N7-C8-C9-N10 -15° | 1.0 |
| 3 | C5-C6-N7-C8 -16°; C6-N7-C8-C9 -63°; N7-C8-C9-N10 -38° | 1.7 |
| 4 | C5-C6-N7-C8 -18°; C6-N7-C8-C9 84°; N7-C8-C9-N10 -129° | 3.5 |
| 5 | C5-C6-N7-C8 158°; C6-N7-C8-C9 -57°; N7-C8-C9-N10 126° | 5.4 |

### COC(=O)CN

| conformer | shape | energy above the lowest (kJ/mol) |
| --- | --- | --- |
| 1 | C1-O2-C3-O4 0°; O2-C3-C5-N6 -179°; C3-C5-N6-H12 -57° | 0.0 |
| 2 | C1-O2-C3-O4 -1°; O2-C3-C5-N6 160°; C3-C5-N6-H12 37° | 4.9 |
| 3 | C1-O2-C3-O4 0°; O2-C3-C5-N6 22°; C3-C5-N6-H12 62° | 6.9 |
| 4 | C1-O2-C3-O4 -1°; O2-C3-C5-N6 -38°; C3-C5-N6-H12 58° | 10.5 |
| 5 | C1-O2-C3-O4 -180°; O2-C3-C5-N6 180°; C3-C5-N6-H12 -58° | 31.1 |